Relaxed molecules: calculated positions (Å); atoms in no particular order

atom x y z
C1 0.411 -0.748 -2.254
H2 -1.404 0.633 -3.602
H3 0.297 2.707 2.586
O4 -0.871 -2.698 -1.737
C5 0.332 0.503 0.009
C6 -0.803 -1.660 -2.353
C7 0.417 1.769 2.061
C8 0.023 0.473 -1.438
H9 1.230 -1.305 -1.813
O10 -1.638 -0.153 -4.114
H11 -0.141 2.585 0.152
C12 1.058 0.705 4.249
H13 -2.332 -2.026 -3.774
H14 -2.759 -0.872 -2.515
H15 1.229 -1.467 2.617
H16 1.244 -0.280 4.669
O17 -0.580 1.391 -1.975
C18 0.804 0.627 2.772
C19 -1.965 -1.172 -3.207
H20 0.202 1.141 4.765
C21 0.719 -0.639 0.709
C22 0.175 1.710 0.701
C23 0.944 -0.572 2.079
H24 0.673 -0.400 -3.252
H25 0.811 -1.589 0.204
H26 1.922 1.335 4.460

Bonds of each atom but hydrogen, with their lengths:
C1: C6 1.522, C8 1.519, H9 1.084, H24 1.089
O4: C6 1.209
C5: C8 1.480, C21 1.394, C22 1.400
C6: C1 1.522, O4 1.209, C19 1.522
C7: H3 1.082, C18 1.400, C22 1.383
C8: C1 1.519, C5 1.480, O17 1.223
O10: H2 0.967, C19 1.403
C12: H16 1.087, C18 1.501, H20 1.090, H26 1.090
O17: C8 1.223
C18: C7 1.400, C12 1.501, C23 1.392
C19: C6 1.522, O10 1.403, H13 1.089, H14 1.095
C21: C5 1.394, C23 1.390, H25 1.080
C22: C5 1.400, C7 1.383, H11 1.080
C23: H15 1.082, C18 1.392, C21 1.390

Double bonds: O4=C6, C8=O17
Aromatic bonds: C5:C21, C5:C22, C7:C18, C7:C22, C18:C23, C21:C23

SMILES: Cc1ccc(C(=O)CC(=O)CO)cc1

Atoms in the order of the SMILES: C12, C18, C23, C21, C5, C8, O17, C1, C6, O4, C19, O10, C22, C7

---

atom x y z
H1 -0.662 -2.988 -2.497
H2 3.163 1.786 0.198
O3 -1.501 -2.896 -2.959
H4 0.947 1.093 3.398
H5 2.152 -0.048 1.545
H6 2.052 3.579 2.259
H7 -4.162 -1.252 -1.837
H8 1.565 2.542 0.036
C9 0.396 0.091 0.353
C10 -2.266 -2.029 -2.241
C11 0.386 -1.214 0.078
H12 -0.364 0.752 -0.047
H13 0.057 2.072 2.214
H14 1.130 -1.889 0.479
C15 -3.585 -1.964 -2.405
O16 -0.503 -1.894 -0.697
C17 2.197 2.509 2.129
C18 -1.497 -1.110 -1.345
C19 1.005 1.575 2.424
H20 -2.156 -0.639 -0.615
C21 2.207 1.950 0.690
C22 1.438 0.709 1.213
H23 3.086 2.201 2.676
H24 -1.001 -0.332 -1.936
H25 -4.086 -2.606 -3.112

Bonds of each atom but hydrogen, with their lengths:
O3: H1 0.962, C10 1.361
C9: C11 1.334, H12 1.084, C22 1.486
C10: O3 1.361, C15 1.331, C18 1.496
C11: C9 1.334, H14 1.082, O16 1.361
C15: H7 1.078, C10 1.331, H25 1.078
O16: C11 1.361, C18 1.422
C17: H6 1.088, C19 1.543, C21 1.544, H23 1.088
C18: C10 1.496, O16 1.422, H20 1.090, H24 1.096
C19: H4 1.088, H13 1.091, C17 1.543, C22 1.550
C21: H2 1.088, H8 1.091, C17 1.544, C22 1.551
C22: H5 1.092, C9 1.486, C19 1.550, C21 1.551

Double bonds: C9=C11, C10=C15

SMILES: C=C(O)CO/C=C/C1CCC1

Atoms in the order of the SMILES: C15, C10, O3, C18, O16, C11, C9, C22, C21, C17, C19

---

atom x y z
H1 2.418 2.044 -2.673
O2 -1.895 -0.130 -0.204
C3 0.479 0.140 -0.037
H4 -2.607 -1.526 1.865
H5 -1.647 -3.022 2.048
Si6 2.171 2.061 -1.219
H7 2.121 3.466 -0.771
H8 1.341 -0.308 0.440
H9 -2.382 -2.601 0.475
C10 0.565 1.211 -0.834
C11 -0.835 -0.495 0.239
H12 -0.371 1.570 -1.253
O13 -0.693 -1.547 1.063
C14 -1.919 -2.214 1.380
H15 3.260 1.354 -0.520

Bonds of each atom but hydrogen, with their lengths:
O2: C11 1.205
C3: H8 1.082, C10 1.338, C11 1.485
Si6: H1 1.475, H7 1.476, C10 1.857, H15 1.475
C10: C3 1.338, Si6 1.857, H12 1.087
C11: O2 1.205, C3 1.485, O13 1.344
O13: C11 1.344, C14 1.431
C14: H4 1.087, H5 1.083, H9 1.088, O13 1.431

Double bonds: O2=C11, C3=C10

SMILES: COC(=O)/C=C/[SiH3]

Atoms in the order of the SMILES: C14, O13, C11, O2, C3, C10, Si6

---

atom x y z
H1 0.658 2.908 -1.106
C2 0.663 2.247 -1.973
H3 0.385 2.822 -2.856
P4 -0.515 0.849 -1.779
O5 1.814 -3.286 0.773
H6 -2.360 2.366 -2.168
H7 -2.801 1.119 -1.001
H8 0.814 -0.629 2.209
H9 0.165 -1.740 -0.612
C10 0.246 -0.977 0.154
O11 2.841 -1.876 2.071
C12 -0.008 0.305 -0.118
C13 -2.011 1.805 -1.302
C14 -0.496 -2.332 2.088
H15 -0.519 -3.366 1.711
H16 -1.810 2.501 -0.486
O17 -1.307 -1.899 2.861
N18 1.871 -2.270 1.450
H19 0.085 1.046 0.675
C20 0.616 -1.449 1.527
H21 1.668 1.859 -2.123

Bonds of each atom but hydrogen, with their lengths:
C2: H1 1.090, H3 1.090, P4 1.838, H21 1.088
P4: C2 1.838, C12 1.820, C13 1.838
O5: N18 1.222
C10: H9 1.084, C12 1.335, C20 1.498
O11: N18 1.217
C12: P4 1.820, C10 1.335, H19 1.089
C13: P4 1.838, H6 1.089, H7 1.089, H16 1.091
C14: H15 1.101, O17 1.201, C20 1.527
O17: C14 1.201
N18: O5 1.222, O11 1.217, C20 1.502
C20: H8 1.085, C10 1.498, C14 1.527, N18 1.502

Double bonds: C10=C12, O11=N18, C14=O17

SMILES: CP(C)/C=C/[C@@H](C=O)[N+](=O)[O-]

Atoms in the order of the SMILES: C2, P4, C13, C12, C10, C20, C14, O17, N18, O11, O5